Computed geometry and vibrations of CC(C)/C=C(/O)CC(F)F, C7H12F2O (isolated molecules, Å, at the energy minimum)

22
CC(C)/C=C(/O)CC(F)F C7H12F2O
C -1.117 -0.349 2.543
F 0.231 -0.184 2.634
H 2.855 1.076 -0.504
C 0.766 0.584 -0.823
H -1.269 1.106 1.019
H 1.371 2.074 -2.277
F -1.675 0.444 3.497
H 0.417 1.328 -0.107
H 2.584 -0.552 -1.127
H 2.240 -0.191 0.567
C -1.600 0.084 1.181
H -2.689 0.067 1.196
H 1.069 0.478 -2.963
C -1.117 -0.837 0.109
H 0.102 -1.411 -1.469
H -0.288 1.500 -2.488
O -1.848 -2.002 0.146
C 2.199 0.207 -0.445
C -0.121 -0.623 -0.752
C 0.724 1.199 -2.220
H -1.487 -2.613 -0.501
H -1.346 -1.385 2.783

Harmonic vibrations (cm^-1): 29, 36, 62, 128, 159, 198, 233, 258, 312, 359, 393, 412, 436, 461, 507, 512, 569, 625, 846, 857, 898, 904, 930, 973, 991, 1059, 1107, 1139, 1148, 1156, 1202, 1209, 1242, 1273, 1312, 1338, 1360, 1400, 1405, 1419, 1430, 1451, 1477, 1494, 1497, 1509, 1517, 1747, 3027, 3029, 3061, 3078, 3099, 3104, 3109, 3115, 3116, 3123, 3150, 3826
Zero-point energy: 483 kJ/mol
Entropy at 298.15 K (vibrations below 60 cm^-1 counted as 60): 441.6 J/(mol K)
Rotational constants (GHz): 1.809, 0.757, 0.634